## Dissociation curves of [C-]#[N+]CCCl and C (methane), Cl···C (calculated, isolated molecules, molecules kept rigid in the shapes that they have in contact, zero with the same shapes far apart, ±0.4 kJ/mol)

distance (Å)  energy (kJ/mol)
3.79          -4.0
3.99          -6.8
4.19          -7.4
4.39          -7.0
4.59          -6.2
4.89          -4.8
5.19          -3.5
5.69          -2.1
6.19          -1.2
7.19          -0.4
8.19          -0.2
10.19         0.0